## Enthalpies of isomers, computed (isolated molecules, 298.15 K)

### C16H17N3O (±4 kJ/mol)

| isomer | relative enthalpy (kJ/mol) |
| --- | --- |
| O=Cc1cccc(CN[C@H]2CCCc3nnccc32)c1 | 207 |
| C(=N\[C@]12CCC[C@H]1COC2)/c1ccc2nccnc2c1 | 162 |
| CN1C[C@H](Oc2cncc3ccccc23)CC[C@H]1C#N | 160 |
| CCOc1[nH]c([C@H](C)c2ccccc2)c2cncnc12 | 158 |
| O=C(N[C@@H]1[C@H]2CCCC[C@H]21)c1ccc2nccnc2c1 | 125 |
| c1ccc(C[C@H]2CCOc3ncc4c(c32)NCN4)cc1 | 112 |
| CCc1ocnc1CCCc1cc2ccncc2cn1 | 100 |
| c1nc2c(c(Nc3ccc4c(c3)CCCC4)n1)OCC2 | 78 |
| CC(C)c1ccc2cccc([C@H](O)c3ncn[nH]3)c2c1 | 70 |
| Cc1ccccc1Cc1cc2c(cn1)N(C(N)=O)CC2 | 0 |

### C6H8O2 (±0.8 kJ/mol)

| isomer | relative enthalpy (kJ/mol) |
| --- | --- |
| C=COC/C=C\C=O | 7 |
| C=COC/C=C/C=O | 0 |

### C16H21N3 (±3 kJ/mol)

| isomer | relative enthalpy (kJ/mol) |
| --- | --- |
| C(#C[C@H]1CCC[C@H]2CCCCC[C@@H]21)c1ncncn1 | 74 |
| CC(C)c1cccc(CN[C@H]2Cc3c[nH]nc3C2)c1 | 1 |
| CN(c1cccc2ccccc12)[C@H]1CCNCNC1 | 0 |

### C5H7FO (±1.4 kJ/mol)

| isomer | relative enthalpy (kJ/mol) |
| --- | --- |
| C/C(=C\F)[C@H]1CO1 | 106 |
| C/C(F)=C/[C@H]1CO1 | 92 |
| C=CC(=O)CCF | 0 |